## Computed deprotonation enthalpies (gas phase, 298.15 K, ±0.02 eV)

### COCC(N)CC1CC1

ion formed	atom	deprotonation enthalpy (eV)
COCC([NH-])CC1CC1	N	16.967

### COCC(N)CCCl

ion formed	atom	deprotonation enthalpy (eV)
COCC([NH-])CCCl	N	16.684

### COCC(N)CCO

ion formed	atom	deprotonation enthalpy (eV)
COCC(N)CC[O-]	O	16.213
COCC([NH-])CCO	N	16.412